A relaxed molecule: computed positions (Å); atoms in the order of the SMILES, hydrogens last

atom x y z
C1 1.587 -1.880 -0.925
C2 0.719 -1.050 -1.037
C3 -0.356 -0.065 -1.135
C4 -1.089 0.111 0.200
B5 -0.270 0.827 1.328
O6 0.833 1.530 0.975
H7 2.358 -2.604 -0.834
H8 -1.050 -0.383 -1.913
H9 0.070 0.888 -1.452
H10 -1.989 0.718 0.042
H11 -1.458 -0.853 0.557
H12 -0.614 0.807 2.474
H13 1.262 1.955 1.719

Bonds of each atom but hydrogen, with their lengths:
C1: C2 1.206, H7 1.062
C2: C1 1.206, C3 1.461
C3: C2 1.461, C4 1.533, H8 1.090, H9 1.091
C4: C3 1.533, B5 1.567, H10 1.097, H11 1.092
B5: C4 1.567, O6 1.355, H12 1.197
O6: B5 1.355, H13 0.958

Triple bond: C1#C2

SMILES: C#CCCBO